# Calculated electron affinities of radicals (isolated molecules, 298.15 K, machine-learned potential, ±2 kJ/mol)

radical	anion	electron affinity (kJ/mol)
[CH2]C(=O)Nc1cccc(OCN)c1	[CH2-]C(=O)Nc1cccc(OCN)c1	199.8
[CH2]C(=O)OC(Br)CC	[CH2-]C(=O)OC(Br)CC	225.4
CC(=O)[N]c1cccc(OCN)c1	CC(=O)[N-]c1cccc(OCN)c1	267.1
CC[N]S(=O)(=O)c1cccc(F)c1	CC[N-]S(=O)(=O)c1cccc(F)c1	311.5